# Bond dissociation enthalpy by substituent, computed (isolated molecules, 298.15 K, ±0.6 kcal/mol)

substituent	molecule	product	bond dissociation enthalpy (kcal/mol)
amino	NCc1cccc(-c2ccc(N)cc2)c1	N[CH]c1cccc(-c2ccc(N)cc2)c1 + [H]	80.2
methylthio	CSCc1cccc(-c2ccc(N)cc2)c1	CS[CH]c1cccc(-c2ccc(N)cc2)c1 + [H]	84.1
chloro	Nc1ccc(-c2cccc(CCl)c2)cc1	Nc1ccc(-c2cccc([CH]Cl)c2)cc1 + [H]	86.4
aminomethyl	NCCc1cccc(-c2ccc(N)cc2)c1	NC[CH]c1cccc(-c2ccc(N)cc2)c1 + [H]	89.2
H	Cc1cccc(-c2ccc(N)cc2)c1	[CH2]c1cccc(-c2ccc(N)cc2)c1 + [H]	89.6
hydroxymethyl	Nc1ccc(-c2cccc(CCO)c2)cc1	Nc1ccc(-c2cccc([CH]CO)c2)cc1 + [H]	90.3

substituent	molecule	product	bond dissociation enthalpy (kcal/mol)
carbamoyl	NCc1ccc2ccc(C(N)=O)cc2n1	NCc1ccc2ccc(C(N)=O)[c]c2n1 + [H]	112.8
tert-butyl	CC(C)(C)c1ccc2ccc(CN)nc2c1	CC(C)(C)c1[c]c2nc(CN)ccc2cc1 + [H]	113.5
methylthio	CSc1ccc2ccc(CN)nc2c1	CSc1[c]c2nc(CN)ccc2cc1 + [H]	114.4
isopropyl	CC(C)c1ccc2ccc(CN)nc2c1	CC(C)c1[c]c2nc(CN)ccc2cc1 + [H]	114.5
ethyl	CCc1ccc2ccc(CN)nc2c1	CCc1[c]c2nc(CN)ccc2cc1 + [H]	114.7
aminomethyl	NCc1ccc2ccc(CN)nc2c1	NCc1[c]c2nc(CN)ccc2cc1 + [H]	114.7
methyl	Cc1ccc2ccc(CN)nc2c1	Cc1[c]c2nc(CN)ccc2cc1 + [H]	114.7
H	NCc1ccc2ccccc2n1	NCc1ccc2ccc[c]c2n1 + [H]	114.7
mercapto	NCc1ccc2ccc(S)cc2n1	NCc1ccc2ccc(S)[c]c2n1 + [H]	114.9
acetamido	CC(=O)Nc1ccc2ccc(CN)nc2c1	CC(=O)Nc1[c]c2nc(CN)ccc2cc1 + [H]	115.3
formyl	NCc1ccc2ccc(C=O)cc2n1	NCc1ccc2ccc(C=O)[c]c2n1 + [H]	115.5
amino	NCc1ccc2ccc(N)cc2n1	NCc1ccc2ccc(N)[c]c2n1 + [H]	115.6
hydroxy	NCc1ccc2ccc(O)cc2n1	NCc1ccc2ccc(O)[c]c2n1 + [H]	115.7
carboxy	NCc1ccc2ccc(C(=O)O)cc2n1	NCc1ccc2ccc(C(=O)O)[c]c2n1 + [H]	115.9
bromo	NCc1ccc2ccc(Br)cc2n1	NCc1ccc2ccc(Br)[c]c2n1 + [H]	116.0
ethynyl	C#Cc1ccc2ccc(CN)nc2c1	C#Cc1[c]c2nc(CN)ccc2cc1 + [H]	116.1
methylsulfonyl	CS(=O)(=O)c1ccc2ccc(CN)nc2c1	CS(=O)(=O)c1[c]c2nc(CN)ccc2cc1 + [H]	116.4
cyano	N#Cc1ccc2ccc(CN)nc2c1	N#Cc1[c]c2nc(CN)ccc2cc1 + [H]	116.6
fluoro	NCc1ccc2ccc(F)cc2n1	NCc1ccc2ccc(F)[c]c2n1 + [H]	117.5
nitro	NCc1ccc2ccc([N+](=O)[O-])cc2n1	NCc1ccc2ccc([N+](=O)[O-])[c]c2n1 + [H]	117.7